**Bond strengths, computed (isolated molecules, 298.15 K, machine-learned potential, ±0.02 eV)**

Clc1cc(Cc2ccccc2)ccn1

bond: radicals formed; bond dissociation enthalpy (eV)
C-H: Clc1cc([CH]c2ccccc2)ccn1 + [H]; 3.625
C-C: Clc1c[c]ccn1 + [CH2]c1ccccc1; 3.960
C-C: [CH2]c1ccnc(Cl)c1 + [c]1ccccc1; 3.978
C-Cl: [Cl] + [c]1cc(Cc2ccccc2)ccn1; 4.031
C-H: Clc1cc(Cc2ccccc2)c[c]n1 + [H]; 4.696
C-H: Clc1cc(Cc2[c]cccc2)ccn1 + [H]; 4.885
C-H: Clc1cc(Cc2c[c]ccc2)ccn1 + [H]; 4.887
C-H: Clc1cc(Cc2cc[c]cc2)ccn1 + [H]; 4.902
C-H: Clc1cc(Cc2ccccc2)[c]cn1 + [H]; 4.960
C-H: Clc1[c]c(Cc2ccccc2)ccn1 + [H]; 4.963

Clc1ccnc(-c2ccccc2)c1

C-Cl: [Cl] + [c]1ccnc(-c2ccccc2)c1; 4.171
C-H: Clc1c[c]nc(-c2ccccc2)c1 + [H]; 4.648
C-H: Clc1ccnc(-c2[c]cccc2)c1 + [H]; 4.833
C-H: Clc1ccnc(-c2c[c]ccc2)c1 + [H]; 4.886
C-H: Clc1ccnc(-c2cc[c]cc2)c1 + [H]; 4.897
C-H: Clc1[c]c(-c2ccccc2)ncc1 + [H]; 4.916
C-C: Clc1c[c]ncc1 + [c]1ccccc1; 4.966
C-H: Clc1[c]cnc(-c2ccccc2)c1 + [H]; 5.009

Clc1ccnc(Br)c1

C-Br: Clc1c[c]ncc1 + [Br]; 3.346
C-Cl: [Cl] + Brc1c[c]ccn1; 4.153
C-H: Clc1c[c]nc(Br)c1 + [H]; 4.710
C-H: Clc1[c]cnc(Br)c1 + [H]; 5.026
C-H: Clc1[c]c(Br)ncc1 + [H]; 5.031

Clc1ccnc(Cc2ccccc2)c1

C-H: Clc1ccnc([CH]c2ccccc2)c1 + [H]; 3.554
C-C: Clc1c[c]ncc1 + [CH2]c1ccccc1; 3.807
C-C: [CH2]c1cc(Cl)ccn1 + [c]1ccccc1; 3.993
C-Cl: [Cl] + [c]1ccnc(Cc2ccccc2)c1; 4.169
C-H: Clc1c[c]nc(Cc2ccccc2)c1 + [H]; 4.661
C-H: Clc1ccnc(Cc2[c]cccc2)c1 + [H]; 4.879
C-H: Clc1ccnc(Cc2c[c]ccc2)c1 + [H]; 4.881
C-H: Clc1ccnc(Cc2cc[c]cc2)c1 + [H]; 4.896
C-H: Clc1[c]c(Cc2ccccc2)ncc1 + [H]; 4.970
C-H: Clc1[c]cnc(Cc2ccccc2)c1 + [H]; 5.002

Clc1ccnc(Cl)c1

C-Cl: Clc1c[c]ncc1 + [Cl]; 4.010
C-Cl: [Cl] + Clc1c[c]ccn1; 4.158
C-H: Clc1c[c]nc(Cl)c1 + [H]; 4.709
C-H: Clc1[c]cnc(Cl)c1 + [H]; 5.032
C-H: Clc1[c]c(Cl)ncc1 + [H]; 5.041

Clc1ccncc1

C-Cl: [Cl] + [c]1ccncc1; 4.162
C-H: Clc1c[c]ncc1 + [H]; 4.666
C-H: Clc1[c]cncc1 + [H]; 4.987

FC(F)(F)c1cc(-c2ccccc2)ccn1

C-C: F[C](F)F + [c]1cc(-c2ccccc2)ccn1; 4.535
C-H: FC(F)(F)c1cc(-c2ccccc2)c[c]n1 + [H]; 4.696
C-H: FC(F)(F)c1cc(-c2[c]cccc2)ccn1 + [H]; 4.885
C-H: FC(F)(F)c1cc(-c2c[c]ccc2)ccn1 + [H]; 4.900
C-H: FC(F)(F)c1cc(-c2cc[c]cc2)ccn1 + [H]; 4.908
C-H: FC(F)(F)c1cc(-c2ccccc2)[c]cn1 + [H]; 4.929
C-H: FC(F)(F)c1[c]c(-c2ccccc2)ccn1 + [H]; 4.951
C-C: FC(F)(F)c1c[c]ccn1 + [c]1ccccc1; 5.141
C-F: [F] + F[C](F)c1cc(-c2ccccc2)ccn1; 5.171

FC(F)(F)c1cc(Cl)ccn1

C-Cl: FC(F)(F)c1c[c]ccn1 + [Cl]; 4.159
C-C: F[C](F)F + Clc1c[c]ncc1; 4.497
C-H: FC(F)(F)c1cc(Cl)c[c]n1 + [H]; 4.709
C-H: FC(F)(F)c1cc(Cl)[c]cn1 + [H]; 5.016
C-H: FC(F)(F)c1[c]c(Cl)ccn1 + [H]; 5.043
C-F: [F] + F[C](F)c1cc(Cl)ccn1; 5.143